Bond strengths of CCN(C)c1ccc(S(=O)(=O)C2(F)CC3CCCNC3C2)c(N)c1 (calculated, isolated molecules, 298.15 K, machine-learned potential, ±0.8 kcal/mol)

bond	radicals formed	bond dissociation enthalpy (kcal/mol)
C-H	CCN(C)c1c[c]c(S(=O)(=O)C2(F)CC3CCCNC3C2)c(N)c1 + [H] (hydrogen atom)	114.4
C-H	CCN(C)c1[c]c(N)c(S(=O)(=O)C2(F)CC3CCCNC3C2)cc1 + [H] (hydrogen atom)	112.9
C-H	CCN(C)c1[c]cc(S(=O)(=O)C2(F)CC3CCCNC3C2)c(N)c1 + [H] (hydrogen atom)	112.8
C-N	CCN(C)c1c[c]c(S(=O)(=O)C2(F)CC3CCCNC3C2)cc1 + [NH2] (amino radical)	109.0
C-F	CCN(C)c1ccc(S(=O)(=O)[C]2CC3CCCNC3C2)c(N)c1 + [F] (fluorine atom)	108.1
C-H	[CH2]CN(C)c1ccc(S(=O)(=O)C2(F)CC3CCCNC3C2)c(N)c1 + [H] (hydrogen atom)	102.5
C-H	CCN(C)c1ccc(S(=O)(=O)C2(F)CC3C[CH]CNC3C2)c(N)c1 + [H] (hydrogen atom)	100.5
C-H	CCN(C)c1ccc(S(=O)(=O)C2(F)[CH]C3CCCNC3C2)c(N)c1 + [H] (hydrogen atom)	100.4
C-H	CCN(C)c1ccc(S(=O)(=O)C2(F)[CH]C3NCCCC3C2)c(N)c1 + [H] (hydrogen atom)	100.1
C-H	CCN(C)c1ccc(S(=O)(=O)C2(F)CC3[CH]CCNC3C2)c(N)c1 + [H] (hydrogen atom)	98.9
C-H	CCN(C)c1ccc(S(=O)(=O)C2(F)C[C]3CCCNC3C2)c(N)c1 + [H] (hydrogen atom)	98.2
C-N	CC[N]C + Nc1c[c]ccc1S(=O)(=O)C1(F)CC2CCCNC2C1	97.4
N-H	CCN(C)c1ccc(S(=O)(=O)C2(F)CC3CCCNC3C2)c([NH])c1 + [H] (hydrogen atom)	97.0
N-H	CCN(C)c1ccc(S(=O)(=O)C2(F)CC3CCC[N]C3C2)c(N)c1 + [H] (hydrogen atom)	96.1
C-H	C[CH]N(C)c1ccc(S(=O)(=O)C2(F)CC3CCCNC3C2)c(N)c1 + [H] (hydrogen atom)	93.9
C-H	CCN(C)c1ccc(S(=O)(=O)C2(F)CC3CC[CH]NC3C2)c(N)c1 + [H] (hydrogen atom)	92.7
C-H	CCN(C)c1ccc(S(=O)(=O)C2(F)C[C]3NCCCC3C2)c(N)c1 + [H] (hydrogen atom)	92.1
C-H	[CH2]N(CC)c1ccc(S(=O)(=O)C2(F)CC3CCCNC3C2)c(N)c1 + [H] (hydrogen atom)	91.5
C-S	CCN(C)c1cc[c]c(N)c1 + O=[S](=O)C1(F)CC2CCCNC2C1	90.8
C-C	[CH3] (methyl radical) + [CH2]N(C)c1ccc(S(=O)(=O)C2(F)CC3CCCNC3C2)c(N)c1	81.0
C-N	[CH2]C (ethyl radical) + C[N]c1ccc(S(=O)(=O)C2(F)CC3CCCNC3C2)c(N)c1	74.7
C-N	CC[N]c1ccc(S(=O)(=O)C2(F)CC3CCCNC3C2)c(N)c1 + [CH3] (methyl radical)	74.3
C-S	CCN(C)c1ccc([S](=O)=O)c(N)c1 + F[C]1CC2CCCNC2C1	69.8